Computed conformers (isolated molecules, atoms numbered as in the SMILES, hydrogens last, ±0.004 eV)

**CN[C@H]1[C@H]2C[C@@H](Cl)C[C@H](OCNc3nnns3)[C@H]2O[C@H]1CN**

conformer	shape	ΔE (eV)
1	C1-N2-C3-C4 86°; C8-C9-O10-C11 159°; C9-O10-C11-N12 92°; O10-C11-N12-C13 75°; C11-N12-C13-N14 19°; hydrogen bond N12-H···O19 1.94 Å	0.000
2	C1-N2-C3-C4 158°; C8-C9-O10-C11 134°; C9-O10-C11-N12 65°; O10-C11-N12-C13 66°; C11-N12-C13-N14 13°; C3 on C4 equatorial; Cl7 on C6 equatorial; O10 on C9 axial; O19 on C18 axial	0.024
3	C1-N2-C3-C4 69°; C8-C9-O10-C11 165°; C9-O10-C11-N12 172°; O10-C11-N12-C13 -73°; C11-N12-C13-N14 164°	0.071
4	C1-N2-C3-C4 66°; C8-C9-O10-C11 169°; C9-O10-C11-N12 -167°; O10-C11-N12-C13 65°; C11-N12-C13-N14 -166°	0.087
5	C1-N2-C3-C4 157°; C8-C9-O10-C11 84°; C9-O10-C11-N12 -174°; O10-C11-N12-C13 -179°; C11-N12-C13-N14 10°; C3 on C4 equatorial; Cl7 on C6 equatorial; O10 on C9 axial; O19 on C18 axial	0.144

**CN[C@H]1[C@](CO)(OC)[C@]1(Br)C(F)(F)B(O)O**

conformer	shape	ΔE (eV)
1	C1-N2-C3-C4 -160°; C3-C4-C5-O6 152°; C4-C5-O6-H24 50°; C3-C4-O7-C8 58°; C4-C9-C11-F12 -164°; hydrogen bond O15-H···O7 1.88 Å	0.000
2	C1-N2-C3-C4 100°; C3-C4-C5-O6 155°; C4-C5-O6-H24 45°; C3-C4-O7-C8 72°; C4-C9-C11-F12 99°	0.098
3	C1-N2-C3-C4 95°; C3-C4-C5-O6 -87°; C4-C5-O6-H24 -175°; C3-C4-O7-C8 53°; C4-C9-C11-F12 -152°	0.189
4	C1-N2-C3-C4 117°; C3-C4-C5-O6 -51°; C4-C5-O6-H24 68°; C3-C4-O7-C8 78°; C4-C9-C11-F12 -49°; hydrogen bond O6-H···N2 2.12 Å	0.215
5	C1-N2-C3-C4 90°; C3-C4-C5-O6 141°; C4-C5-O6-H24 -71°; C3-C4-O7-C8 -153°; C4-C9-C11-F12 -39°	0.286

**CN[C@@H]1[C@](Br)(C(F)(F)B(O)O)[C@@]1(CO)OC**

conformer	shape	ΔE (eV)
1	C1-N2-C3-C4 154°; C3-C4-C6-F7 80°; C4-C6-B9-O10 -135°; C6-B9-O10-H22 3°; C6-B9-O11-H23 -14°; hydrogen bond O11-H···N2 1.75 Å; hydrogen bond O14-H···O15 2.21 Å	0.000
2	C1-N2-C3-C4 -95°; C3-C4-C6-F7 67°; C4-C6-B9-O10 67°; C6-B9-O10-H22 4°; C6-B9-O11-H23 3°; hydrogen bond O14-H···O15 2.25 Å	0.209
3	C1-N2-C3-C4 149°; C3-C4-C6-F7 -170°; C4-C6-B9-O10 -81°; C6-B9-O10-H22 -2°; C6-B9-O11-H23 -1°; hydrogen bond O10-H···N2 2.29 Å	0.238

**CN[C@H]1[C@H](CO)Sc2ccncc2[C@H]1C#N**

conformer	shape	ΔE (eV)
1	C1-N2-C3-C4 167°; C3-C4-C5-O6 75°; C4-C5-O6-H25 -55°; hydrogen bond O6-H···N2 2.00 Å	0.000
2	C1-N2-C3-C4 162°; C3-C4-C5-O6 -61°; C4-C5-O6-H25 -63°	0.044
3	C1-N2-C3-C4 -77°; C3-C4-C5-O6 73°; C4-C5-O6-H25 -56°; hydrogen bond O6-H···N2 2.00 Å	0.110
4	C1-N2-C3-C4 62°; C3-C4-C5-O6 170°; C4-C5-O6-H25 63°	0.129
5	C1-N2-C3-C4 164°; C3-C4-C5-O6 -54°; C4-C5-O6-H25 180°	0.143